Computed effects of one substituent (isolated molecules, 298.15 K, machine-learned potential, ±0.5 kcal/mol)

Bond dissociation enthalpy:

{"substituent": "formyl", "molecule": "NC(C=O)C(=O)NCC(F)(F)F", "product": "N[CH]C=O + O=[C]NCC(F)(F)F", "bond_dissociation_enthalpy_kcal_per_mol": 67.5}
{"substituent": "vinyl", "molecule": "C=CC(N)C(=O)NCC(F)(F)F", "product": "C=C[CH]N + O=[C]NCC(F)(F)F", "bond_dissociation_enthalpy_kcal_per_mol": 69.1}
{"substituent": "methoxycarbonyl", "molecule": "COC(=O)C(N)C(=O)NCC(F)(F)F", "product": "COC(=O)[CH]N + O=[C]NCC(F)(F)F", "bond_dissociation_enthalpy_kcal_per_mol": 70.6}
{"substituent": "ethynyl", "molecule": "C#CC(N)C(=O)NCC(F)(F)F", "product": "C#C[CH]N + O=[C]NCC(F)(F)F", "bond_dissociation_enthalpy_kcal_per_mol": 70.6}
{"substituent": "cyano", "molecule": "N#CC(N)C(=O)NCC(F)(F)F", "product": "N#C[CH]N + O=[C]NCC(F)(F)F", "bond_dissociation_enthalpy_kcal_per_mol": 70.8}
{"substituent": "nitro", "molecule": "NC(C(=O)NCC(F)(F)F)[N+](=O)[O-]", "product": "N[CH][N+](=O)[O-] + O=[C]NCC(F)(F)F", "bond_dissociation_enthalpy_kcal_per_mol": 71.8}
{"substituent": "phenyl", "molecule": "NC(C(=O)NCC(F)(F)F)c1ccccc1", "product": "N[CH]c1ccccc1 + O=[C]NCC(F)(F)F", "bond_dissociation_enthalpy_kcal_per_mol": 72.3}
{"substituent": "4-fluorophenyl", "molecule": "NC(C(=O)NCC(F)(F)F)c1ccc(F)cc1", "product": "N[CH]c1ccc(F)cc1 + O=[C]NCC(F)(F)F", "bond_dissociation_enthalpy_kcal_per_mol": 72.6}
{"substituent": "carboxy", "molecule": "NC(C(=O)O)C(=O)NCC(F)(F)F", "product": "N[CH]C(=O)O + O=[C]NCC(F)(F)F", "bond_dissociation_enthalpy_kcal_per_mol": 73.2}
{"substituent": "carbamoyl", "molecule": "NC(=O)C(N)C(=O)NCC(F)(F)F", "product": "N[CH]C(N)=O + O=[C]NCC(F)(F)F", "bond_dissociation_enthalpy_kcal_per_mol": 77.6}
{"substituent": "trifluoromethyl", "molecule": "NC(C(=O)NCC(F)(F)F)C(F)(F)F", "product": "N[CH]C(F)(F)F + O=[C]NCC(F)(F)F", "bond_dissociation_enthalpy_kcal_per_mol": 79.6}
{"substituent": "methylsulfonyl", "molecule": "CS(=O)(=O)C(N)C(=O)NCC(F)(F)F", "product": "CS(=O)(=O)[CH]N + O=[C]NCC(F)(F)F", "bond_dissociation_enthalpy_kcal_per_mol": 79.9}
{"substituent": "mercapto", "molecule": "NC(S)C(=O)NCC(F)(F)F", "product": "N[CH]S + O=[C]NCC(F)(F)F", "bond_dissociation_enthalpy_kcal_per_mol": 80.4}
{"substituent": "methylthio", "molecule": "CSC(N)C(=O)NCC(F)(F)F", "product": "CS[CH]N + O=[C]NCC(F)(F)F", "bond_dissociation_enthalpy_kcal_per_mol": 80.8}
{"substituent": "chloro", "molecule": "NC(Cl)C(=O)NCC(F)(F)F", "product": "N[CH]Cl + O=[C]NCC(F)(F)F", "bond_dissociation_enthalpy_kcal_per_mol": 83.5}
{"substituent": "tert-butyl", "molecule": "CC(C)(C)C(N)C(=O)NCC(F)(F)F", "product": "CC(C)(C)[CH]N + O=[C]NCC(F)(F)F", "bond_dissociation_enthalpy_kcal_per_mol": 83.9}
{"substituent": "cyclopropyl", "molecule": "NC(C(=O)NCC(F)(F)F)C1CC1", "product": "N[CH]C1CC1 + O=[C]NCC(F)(F)F", "bond_dissociation_enthalpy_kcal_per_mol": 84.1}
{"substituent": "H", "molecule": "NCC(=O)NCC(F)(F)F", "product": "[CH2]N + O=[C]NCC(F)(F)F", "bond_dissociation_enthalpy_kcal_per_mol": 84.3}
{"substituent": "methyl", "molecule": "CC(N)C(=O)NCC(F)(F)F", "product": "C[CH]N + O=[C]NCC(F)(F)F", "bond_dissociation_enthalpy_kcal_per_mol": 84.6}
{"substituent": "amino", "molecule": "NC(N)C(=O)NCC(F)(F)F", "product": "N[CH]N + O=[C]NCC(F)(F)F", "bond_dissociation_enthalpy_kcal_per_mol": 85.0}
{"substituent": "carboxymethyl", "molecule": "NC(CC(=O)O)C(=O)NCC(F)(F)F", "product": "N[CH]CC(=O)O + O=[C]NCC(F)(F)F", "bond_dissociation_enthalpy_kcal_per_mol": 85.1}
{"substituent": "ethyl", "molecule": "CCC(N)C(=O)NCC(F)(F)F", "product": "CC[CH]N + O=[C]NCC(F)(F)F", "bond_dissociation_enthalpy_kcal_per_mol": 85.1}
{"substituent": "dimethylamino", "molecule": "CN(C)C(N)C(=O)NCC(F)(F)F", "product": "CN(C)[CH]N + O=[C]NCC(F)(F)F", "bond_dissociation_enthalpy_kcal_per_mol": 85.1}
{"substituent": "methoxy", "molecule": "COC(N)C(=O)NCC(F)(F)F", "product": "CO[CH]N + O=[C]NCC(F)(F)F", "bond_dissociation_enthalpy_kcal_per_mol": 85.2}
{"substituent": "isopropyl", "molecule": "CC(C)C(N)C(=O)NCC(F)(F)F", "product": "CC(C)[CH]N + O=[C]NCC(F)(F)F", "bond_dissociation_enthalpy_kcal_per_mol": 85.3}
{"substituent": "bromo", "molecule": "NC(Br)C(=O)NCC(F)(F)F", "product": "N[CH]Br + O=[C]NCC(F)(F)F", "bond_dissociation_enthalpy_kcal_per_mol": 85.4}
{"substituent": "aminomethyl", "molecule": "NCC(N)C(=O)NCC(F)(F)F", "product": "N[CH]CN + O=[C]NCC(F)(F)F", "bond_dissociation_enthalpy_kcal_per_mol": 85.7}
{"substituent": "benzyl", "molecule": "NC(Cc1ccccc1)C(=O)NCC(F)(F)F", "product": "N[CH]Cc1ccccc1 + O=[C]NCC(F)(F)F", "bond_dissociation_enthalpy_kcal_per_mol": 86.0}
{"substituent": "hydroxymethyl", "molecule": "NC(CO)C(=O)NCC(F)(F)F", "product": "N[CH]CO + O=[C]NCC(F)(F)F", "bond_dissociation_enthalpy_kcal_per_mol": 86.5}
{"substituent": "acetoxy", "molecule": "CC(=O)OC(N)C(=O)NCC(F)(F)F", "product": "CC(=O)O[CH]N + O=[C]NCC(F)(F)F", "bond_dissociation_enthalpy_kcal_per_mol": 86.6}
{"substituent": "fluoro", "molecule": "NC(F)C(=O)NCC(F)(F)F", "product": "N[CH]F + O=[C]NCC(F)(F)F", "bond_dissociation_enthalpy_kcal_per_mol": 86.8}
{"substituent": "acetamido", "molecule": "CC(=O)NC(N)C(=O)NCC(F)(F)F", "product": "CC(=O)N[CH]N + O=[C]NCC(F)(F)F", "bond_dissociation_enthalpy_kcal_per_mol": 87.5}
{"substituent": "hydroxy", "molecule": "NC(O)C(=O)NCC(F)(F)F", "product": "N[CH]O + O=[C]NCC(F)(F)F", "bond_dissociation_enthalpy_kcal_per_mol": 88.7}

Hydration of the carbonyl group with O:

{"substituent": "acetamido", "molecule": "CC(=O)NCC(=O)CNC(C)=O", "product": "CC(=O)NCC(O)(O)CNC(C)=O", "reaction_enthalpy_kcal_per_mol": -14.3}
{"substituent": "acetoxy", "molecule": "CC(=O)NCC(=O)COC(C)=O", "product": "CC(=O)NCC(O)(O)COC(C)=O", "reaction_enthalpy_kcal_per_mol": -12.1}
{"substituent": "carbamoyl", "molecule": "CC(=O)NCC(=O)CC(N)=O", "product": "CC(=O)NCC(O)(O)CC(N)=O", "reaction_enthalpy_kcal_per_mol": -12.0}
{"substituent": "nitro", "molecule": "CC(=O)NCC(=O)C[N+](=O)[O-]", "product": "CC(=O)NCC(O)(O)C[N+](=O)[O-]", "reaction_enthalpy_kcal_per_mol": -11.8}
{"substituent": "cyano", "molecule": "CC(=O)NCC(=O)CC#N", "product": "CC(=O)NCC(O)(O)CC#N", "reaction_enthalpy_kcal_per_mol": -11.2}
{"substituent": "methoxycarbonyl", "molecule": "COC(=O)CC(=O)CNC(C)=O", "product": "COC(=O)CC(O)(O)CNC(C)=O", "reaction_enthalpy_kcal_per_mol": -10.9}
{"substituent": "methylsulfonyl", "molecule": "CC(=O)NCC(=O)CS(C)(=O)=O", "product": "CC(=O)NCC(O)(O)CS(C)(=O)=O", "reaction_enthalpy_kcal_per_mol": -10.9}
{"substituent": "bromo", "molecule": "CC(=O)NCC(=O)CBr", "product": "CC(=O)NCC(O)(O)CBr", "reaction_enthalpy_kcal_per_mol": -10.7}
{"substituent": "chloro", "molecule": "CC(=O)NCC(=O)CCl", "product": "CC(=O)NCC(O)(O)CCl", "reaction_enthalpy_kcal_per_mol": -10.7}
{"substituent": "fluoro", "molecule": "CC(=O)NCC(=O)CF", "product": "CC(=O)NCC(O)(O)CF", "reaction_enthalpy_kcal_per_mol": -10.3}
{"substituent": "carboxy", "molecule": "CC(=O)NCC(=O)CC(=O)O", "product": "CC(=O)NCC(O)(O)CC(=O)O", "reaction_enthalpy_kcal_per_mol": -10.1}
{"substituent": "amino", "molecule": "CC(=O)NCC(=O)CN", "product": "CC(=O)NCC(O)(O)CN", "reaction_enthalpy_kcal_per_mol": -10.1}
{"substituent": "trifluoromethyl", "molecule": "CC(=O)NCC(=O)CC(F)(F)F", "product": "CC(=O)NCC(O)(O)CC(F)(F)F", "reaction_enthalpy_kcal_per_mol": -9.9}
{"substituent": "mercapto", "molecule": "CC(=O)NCC(=O)CS", "product": "CC(=O)NCC(O)(O)CS", "reaction_enthalpy_kcal_per_mol": -9.7}
{"substituent": "hydroxy", "molecule": "CC(=O)NCC(=O)CO", "product": "CC(=O)NCC(O)(O)CO", "reaction_enthalpy_kcal_per_mol": -9.3}
{"substituent": "phenyl", "molecule": "CC(=O)NCC(=O)Cc1ccccc1", "product": "CC(=O)NCC(O)(O)Cc1ccccc1", "reaction_enthalpy_kcal_per_mol": -9.3}
{"substituent": "ethynyl", "molecule": "C#CCC(=O)CNC(C)=O", "product": "C#CCC(O)(O)CNC(C)=O", "reaction_enthalpy_kcal_per_mol": -9.2}
{"substituent": "methylthio", "molecule": "CSCC(=O)CNC(C)=O", "product": "CSCC(O)(O)CNC(C)=O", "reaction_enthalpy_kcal_per_mol": -8.8}
{"substituent": "dimethylamino", "molecule": "CC(=O)NCC(=O)CN(C)C", "product": "CC(=O)NCC(O)(O)CN(C)C", "reaction_enthalpy_kcal_per_mol": -8.7}
{"substituent": "methoxy", "molecule": "COCC(=O)CNC(C)=O", "product": "COCC(O)(O)CNC(C)=O", "reaction_enthalpy_kcal_per_mol": -8.7}
{"substituent": "aminomethyl", "molecule": "CC(=O)NCC(=O)CCN", "product": "CC(=O)NCC(O)(O)CCN", "reaction_enthalpy_kcal_per_mol": -8.6}
{"substituent": "vinyl", "molecule": "C=CCC(=O)CNC(C)=O", "product": "C=CCC(O)(O)CNC(C)=O", "reaction_enthalpy_kcal_per_mol": -8.4}
{"substituent": "cyclopropyl", "molecule": "CC(=O)NCC(=O)CC1CC1", "product": "CC(=O)NCC(O)(O)CC1CC1", "reaction_enthalpy_kcal_per_mol": -8.0}
{"substituent": "hydroxymethyl", "molecule": "CC(=O)NCC(=O)CCO", "product": "CC(=O)NCC(O)(O)CCO", "reaction_enthalpy_kcal_per_mol": -7.2}
{"substituent": "H", "molecule": "CC(=O)CNC(C)=O", "product": "CC(=O)NCC(C)(O)O", "reaction_enthalpy_kcal_per_mol": -7.1}
{"substituent": "benzyl", "molecule": "CC(=O)NCC(=O)CCc1ccccc1", "product": "CC(=O)NCC(O)(O)CCc1ccccc1", "reaction_enthalpy_kcal_per_mol": -6.7}
{"substituent": "methyl", "molecule": "CCC(=O)CNC(C)=O", "product": "CCC(O)(O)CNC(C)=O", "reaction_enthalpy_kcal_per_mol": -6.6}
{"substituent": "ethyl", "molecule": "CCCC(=O)CNC(C)=O", "product": "CCCC(O)(O)CNC(C)=O", "reaction_enthalpy_kcal_per_mol": -6.5}
{"substituent": "silyl", "molecule": "CC(=O)NCC(=O)C[SiH3]", "product": "CC(=O)NCC(O)(O)C[SiH3]", "reaction_enthalpy_kcal_per_mol": -6.1}
{"substituent": "isopropyl", "molecule": "CC(=O)NCC(=O)CC(C)C", "product": "CC(=O)NCC(O)(O)CC(C)C", "reaction_enthalpy_kcal_per_mol": -4.8}
{"substituent": "tert-butyl", "molecule": "CC(=O)NCC(=O)CC(C)(C)C", "product": "CC(=O)NCC(O)(O)CC(C)(C)C", "reaction_enthalpy_kcal_per_mol": -4.4}

Proton affinity:

{"substituent": "nitro", "molecule": "Cc1csc([N+](=O)[O-])n1", "product": "Cc1csc([N+](=O)[O-])[nH+]1", "proton_affinity_kcal_per_mol": 204.7}
{"substituent": "cyano", "molecule": "Cc1csc(C#N)n1", "product": "Cc1csc(C#N)[nH+]1", "proton_affinity_kcal_per_mol": 205.9}
{"substituent": "fluoro", "molecule": "Cc1csc(F)n1", "product": "Cc1csc(F)[nH+]1", "proton_affinity_kcal_per_mol": 209.3}
{"substituent": "trifluoromethyl", "molecule": "Cc1csc(C(F)(F)F)n1", "product": "Cc1csc(C(F)(F)F)[nH+]1", "proton_affinity_kcal_per_mol": 209.9}
{"substituent": "methylsulfonyl", "molecule": "Cc1csc(S(C)(=O)=O)n1", "product": "Cc1csc(S(C)(=O)=O)[nH+]1", "proton_affinity_kcal_per_mol": 212.7}
{"substituent": "formyl", "molecule": "Cc1csc(C=O)n1", "product": "Cc1csc(C=O)[nH+]1", "proton_affinity_kcal_per_mol": 213.3}
{"substituent": "chloro", "molecule": "Cc1csc(Cl)n1", "product": "Cc1csc(Cl)[nH+]1", "proton_affinity_kcal_per_mol": 214.1}
{"substituent": "bromo", "molecule": "Cc1csc(Br)n1", "product": "Cc1csc(Br)[nH+]1", "proton_affinity_kcal_per_mol": 215.4}
{"substituent": "carboxy", "molecule": "Cc1csc(C(=O)O)n1", "product": "Cc1csc(C(=O)O)[nH+]1", "proton_affinity_kcal_per_mol": 215.6}
{"substituent": "carbamoyl", "molecule": "Cc1csc(C(N)=O)n1", "product": "Cc1csc(C(N)=O)[nH+]1", "proton_affinity_kcal_per_mol": 216.2}
{"substituent": "hydroxy", "molecule": "Cc1csc(O)n1", "product": "Cc1csc(O)[nH+]1", "proton_affinity_kcal_per_mol": 217.1}
{"substituent": "acetyl", "molecule": "CC(=O)c1nc(C)cs1", "product": "CC(=O)c1[nH+]c(C)cs1", "proton_affinity_kcal_per_mol": 217.5}
{"substituent": "H", "molecule": "Cc1cscn1", "product": "Cc1csc[nH+]1", "proton_affinity_kcal_per_mol": 219.1}
{"substituent": "mercapto", "molecule": "Cc1csc(S)n1", "product": "Cc1csc(S)[nH+]1", "proton_affinity_kcal_per_mol": 219.4}
{"substituent": "ethynyl", "molecule": "C#Cc1nc(C)cs1", "product": "C#Cc1[nH+]c(C)cs1", "proton_affinity_kcal_per_mol": 220.2}
{"substituent": "methoxycarbonyl", "molecule": "COC(=O)c1nc(C)cs1", "product": "COC(=O)c1[nH+]c(C)cs1", "proton_affinity_kcal_per_mol": 221.3}
{"substituent": "methoxy", "molecule": "COc1nc(C)cs1", "product": "COc1[nH+]c(C)cs1", "proton_affinity_kcal_per_mol": 222.7}
{"substituent": "vinyl", "molecule": "C=Cc1nc(C)cs1", "product": "C=Cc1[nH+]c(C)cs1", "proton_affinity_kcal_per_mol": 223.3}
{"substituent": "acetoxy", "molecule": "CC(=O)Oc1nc(C)cs1", "product": "CC(=O)Oc1[nH+]c(C)cs1", "proton_affinity_kcal_per_mol": 223.9}
{"substituent": "methylthio", "molecule": "CSc1nc(C)cs1", "product": "CSc1[nH+]c(C)cs1", "proton_affinity_kcal_per_mol": 224.1}
{"substituent": "hydroxymethyl", "molecule": "Cc1csc(CO)n1", "product": "Cc1csc(CO)[nH+]1", "proton_affinity_kcal_per_mol": 224.4}
{"substituent": "ethyl", "molecule": "CCc1nc(C)cs1", "product": "CCc1[nH+]c(C)cs1", "proton_affinity_kcal_per_mol": 225.0}
{"substituent": "cyclopropyl", "molecule": "Cc1csc(C2CC2)n1", "product": "Cc1csc(C2CC2)[nH+]1", "proton_affinity_kcal_per_mol": 225.3}
{"substituent": "amino", "molecule": "Cc1csc(N)n1", "product": "Cc1csc(N)[nH+]1", "proton_affinity_kcal_per_mol": 225.5}
{"substituent": "phenyl", "molecule": "Cc1csc(-c2ccccc2)n1", "product": "Cc1csc(-c2ccccc2)[nH+]1", "proton_affinity_kcal_per_mol": 225.7}
{"substituent": "isopropyl", "molecule": "Cc1csc(C(C)C)n1", "product": "Cc1csc(C(C)C)[nH+]1", "proton_affinity_kcal_per_mol": 226.0}
{"substituent": "acetamido", "molecule": "CC(=O)Nc1nc(C)cs1", "product": "CC(=O)Nc1[nH+]c(C)cs1", "proton_affinity_kcal_per_mol": 226.2}
{"substituent": "tert-butyl", "molecule": "Cc1csc(C(C)(C)C)n1", "product": "Cc1csc(C(C)(C)C)[nH+]1", "proton_affinity_kcal_per_mol": 227.2}
{"substituent": "benzyl", "molecule": "Cc1csc(Cc2ccccc2)n1", "product": "Cc1csc(Cc2ccccc2)[nH+]1", "proton_affinity_kcal_per_mol": 228.9}
{"substituent": "aminomethyl", "molecule": "Cc1csc(CN)n1", "product": "Cc1csc(CN)[nH+]1", "proton_affinity_kcal_per_mol": 229.5}
{"substituent": "dimethylamino", "molecule": "Cc1csc(N(C)C)n1", "product": "Cc1csc(N(C)C)[nH+]1", "proton_affinity_kcal_per_mol": 232.0}